**Deprotonation enthalpies, calculated (isolated molecules, 298.15 K, from a machine-learned potential, ±2 kJ/mol)**

**NCc1cncc(F)c1**

| ion formed | atom | deprotonation enthalpy (kJ/mol) |
| --- | --- | --- |
| [NH-]Cc1cncc(F)c1 | N | 1605 |

**ON=CC1(Nc2ncc(Cl)cc2OC(F)(F)F)CCCCCS1**

| ion formed | atom | deprotonation enthalpy (kJ/mol) |
| --- | --- | --- |
| ON=CC1([N-]c2ncc(Cl)cc2OC(F)(F)F)CCCCCS1 | N | 1422 |
| [O-]N=CC1(Nc2ncc(Cl)cc2OC(F)(F)F)CCCCCS1 | O | 1462 |

**C=Cc1ccc2c(F)c[nH]c2c1**

| ion formed | atom | deprotonation enthalpy (kJ/mol) |
| --- | --- | --- |
| C=Cc1ccc2c(F)c[n-]c2c1 | N | 1430 |

**C#CC1CCC(CN)CC1OC(C)=O**

| ion formed | atom | deprotonation enthalpy (kJ/mol) |
| --- | --- | --- |
| C#CC1CCC(CN)CC1OC([CH2-])=O | C | 1535 |
| [C-]#CC1CCC(CN)CC1OC(C)=O | C | 1567 |
| C#CC1CCC(C[NH-])CC1OC(C)=O | N | 1633 |